Distorted molecules, computed positions (Å), displacements from the relaxed shape (Å), forces (eV/Å, ±0.009) and work on the way back, half of force times distance (eV). Atoms in the order of the SMILES, hydrogens last

# CC(=O)[C@@H]1C=CCC[C@@H]1[S@](C)=O

atom x y z dx dy dz Fx Fy Fz work
C1 -0.134 -0.600 -2.943 0.000 0.000 0.000 0.319 0.626 -1.340 0.000
C2 -0.074 -0.591 -1.506 0.044 0.096 -0.061 -3.063 -6.351 4.404 0.507
O3 -0.563 -1.641 -0.844 0.000 0.000 0.000 1.982 4.265 -2.673 0.000
C4 0.548 0.480 -0.717 0.000 0.000 0.000 0.523 1.126 -0.225 0.000
C5 1.978 0.098 -0.429 0.000 0.000 0.000 0.146 -0.023 -0.046 0.000
C6 2.451 -0.135 0.796 0.000 0.000 0.000 -0.003 0.024 0.034 0.000
C7 1.627 -0.044 2.045 0.000 0.000 0.000 -0.023 -0.017 -0.015 0.000
C8 0.129 -0.024 1.747 0.000 0.000 0.000 0.007 -0.023 0.030 0.000
C9 -0.138 0.916 0.580 0.000 0.000 0.000 -0.128 -0.128 -0.010 0.000
S10 -1.905 1.326 0.272 0.000 0.000 0.000 -0.015 -0.074 -0.014 0.000
C11 -2.738 -0.167 0.822 0.000 0.000 0.000 -0.033 0.006 0.014 0.000
O12 -2.052 1.368 -1.212 0.000 0.000 0.000 0.026 0.033 -0.022 0.000
H13 -0.465 -1.542 -3.370 0.000 0.000 0.000 0.012 0.015 0.297 0.000
H14 -0.818 0.202 -3.219 0.000 0.000 0.000 0.001 0.076 -0.215 0.000
H15 0.857 -0.342 -3.320 0.000 0.000 0.000 -0.012 0.071 -0.284 0.000
H16 0.543 1.325 -1.407 0.000 0.000 0.000 0.206 0.337 0.178 0.000
H17 2.639 0.007 -1.284 0.000 0.000 0.000 -0.023 0.002 0.018 0.000
H18 3.499 -0.388 0.910 0.000 0.000 0.000 -0.030 0.010 -0.016 0.000
H19 1.862 -0.885 2.699 0.000 0.000 0.000 -0.002 -0.003 0.001 0.000
H20 1.912 0.857 2.596 0.000 0.000 0.000 0.012 0.018 0.002 0.000
H21 -0.208 -1.025 1.483 0.000 0.000 0.000 -0.004 0.006 -0.035 0.000
H22 -0.418 0.301 2.634 0.000 0.000 0.000 0.009 0.019 -0.011 0.000
H23 0.279 1.897 0.830 0.000 0.000 0.000 0.029 -0.031 -0.044 0.000
H24 -2.369 -1.034 0.284 0.000 0.000 0.000 0.052 0.001 -0.030 0.000
H25 -3.788 0.012 0.599 0.000 0.000 0.000 0.009 0.010 0.005 0.000
H26 -2.608 -0.276 1.897 0.000 0.000 0.000 0.000 0.007 -0.004 0.000

Sum of the work: 0.507 eV. Energy above the relaxed shape: 0.552 eV

# C=C(/C=C/OC)COC

atom x y z dx dy dz Fx Fy Fz work
C1 -1.530 -0.187 -1.787 -0.032 -0.013 0.010 -0.432 2.881 -2.985 0.027
C2 -0.859 0.266 -0.756 -0.017 0.004 -0.046 0.936 1.893 1.966 0.049
C3 -0.508 -0.608 0.358 -0.013 0.043 -0.015 -0.109 -1.813 0.541 0.042
C4 0.174 -0.286 1.484 -0.014 -0.013 0.018 0.639 3.234 -0.487 0.030
O5 0.515 -1.077 2.507 -0.016 -0.029 -0.010 0.724 1.757 0.876 0.036
C6 0.096 -2.368 2.512 -0.015 0.029 0.050 -2.200 -0.211 -5.527 0.125
C7 -0.457 1.779 -0.561 0.043 0.053 0.028 -3.867 -2.233 -4.461 0.205
O8 0.832 1.902 -0.367 -0.046 -0.088 0.032 4.288 1.297 -0.832 0.169
C9 1.640 1.565 -1.566 -0.018 -0.018 -0.065 1.708 0.202 4.306 0.157
H10 -1.772 0.530 -2.700 -0.017 0.028 -0.099 0.393 -1.760 2.067 0.130
H11 -1.764 -1.193 -1.811 0.035 0.015 0.087 -0.720 -1.822 -0.466 0.047
H12 -0.841 -1.676 0.255 -0.021 0.000 -0.001 0.359 1.091 0.048 0.004
H13 0.576 0.833 1.660 0.021 0.099 0.065 -0.963 -2.925 -0.403 0.168
H14 0.380 -2.869 3.305 -0.079 -0.008 -0.074 1.336 -1.796 4.378 0.208
H15 0.583 -2.916 1.667 0.034 -0.010 0.065 -0.535 0.274 0.232 0.003
H16 -1.008 -2.433 2.366 -0.031 0.030 -0.038 0.641 -0.076 0.192 0.015
H17 -0.854 2.293 -1.573 0.005 0.045 -0.089 0.738 -0.584 2.076 0.104
H18 -1.034 2.092 0.258 -0.035 -0.061 -0.023 -0.476 0.948 1.184 0.034
H19 2.701 1.869 -1.288 0.020 -0.017 0.006 -1.439 -0.268 -0.432 0.013
H20 1.338 2.047 -2.428 0.021 -0.022 -0.006 -0.975 1.027 -1.640 0.017
H21 1.616 0.510 -1.611 -0.005 0.010 0.032 -0.042 -1.115 -0.630 0.016

Sum of the work: 1.597 eV. Energy above the relaxed shape: 1.624 eV